Tautomers, computed (isolated molecules, 298.15 K, from a machine-learned potential, ±3 kJ/mol)

{"tautomer_a": "C=CC=C(C(O)=C(F)F)c1ccco1", "tautomer_b": "C=CC=C(C(=O)C(F)F)c1ccco1", "delta_h_a_to_b_kj_per_mol": -63.4, "delta_g_a_to_b_kj_per_mol": -63.2, "b_at_equilibrium": ">99"}